Effects of one substituent, computed (gas phase, 298.15 K, from a machine-learned potential, ±2 kJ/mol)

Deprotonation enthalpy:

substituent: molecule; product; deprotonation enthalpy (kJ/mol)
carboxymethyl: C#CCNC(=S)NCC(=O)O; C#CC[N-]C(=S)NCC(=O)O; 1383.2
H: C#CCNC(N)=S; C#CC[N-]C(N)=S; 1426.0
chloro: C#CCNC(=S)NCl; C#CC[N-]C(=S)NCl; 1399.1
tert-butyl: C#CCNC(=S)NC(C)(C)C; C#CC[N-]C(=S)NC(C)(C)C; 1419.3
dimethylphosphino: C#CCNC(=S)NP(C)C; C#CC[N-]C(=S)NP(C)C; 1414.8

Hydration of the carbonyl group with O:

substituent: molecule; product; reaction enthalpy (kJ/mol)
methoxymethyl: COCCC(=O)C[SiH3]; COCCC(O)(O)C[SiH3]; -26.8
phenyl: O=C(C[SiH3])Cc1ccccc1; OC(O)(C[SiH3])Cc1ccccc1; -21.0
4-methoxyphenyl: COc1ccc(CC(=O)C[SiH3])cc1; COc1ccc(CC(O)(O)C[SiH3])cc1; -20.6
H: CC(=O)C[SiH3]; CC(O)(O)C[SiH3]; -17.5
hydroxymethyl: O=C(C[SiH3])CCO; OCCC(O)(O)C[SiH3]; -17.9

Proton affinity:

substituent: molecule; product; proton affinity (kJ/mol)
propargyl: C#CCCS(N)(=O)=O; C#CCCS(N)(=O)=[OH+]; 806.3
benzyl: NS(=O)(=O)CCc1ccccc1; NS(=O)(=[OH+])CCc1ccccc1; 824.2
2-thienyl: NS(=O)(=O)Cc1cccs1; NS(=O)(=[OH+])Cc1cccs1; 809.3
propynyl: CC#CCS(N)(=O)=O; CC#CCS(N)(=O)=[OH+]; 804.3
methoxycarbonyl: COC(=O)CS(N)(=O)=O; COC(=O)CS(N)(=O)=[OH+]; 803.8